## Conformers of NC[C@H]1C[C@@H]1CC(=O)O (computed, gas phase, atoms numbered as in the SMILES, hydrogens last, machine-learned potential, ±0.4 kJ/mol)

| conformer | shape | relative energy (kJ/mol) |
| --- | --- | --- |
| 1 | H10-N1-C2-C3 174°; N1-C2-C3-C4 -155°; C4-C5-C6-C7 -155°; C5-C6-C7-O8 -6°; C6-C7-O9-H20 179° | 0.00 |
| 2 | H10-N1-C2-C3 161°; N1-C2-C3-C4 -144°; C4-C5-C6-C7 -154°; C5-C6-C7-O8 -165°; C6-C7-O9-H20 -1°; hydrogen bond O9-H···N1 1.99 Å | 3.13 |
| 3 | H10-N1-C2-C3 -62°; N1-C2-C3-C4 86°; C4-C5-C6-C7 -155°; C5-C6-C7-O8 -8°; C6-C7-O9-H20 179° | 6.26 |
| 4 | H10-N1-C2-C3 177°; N1-C2-C3-C4 -152°; C4-C5-C6-C7 -146°; C5-C6-C7-O8 145°; C6-C7-O9-H20 -179° | 6.43 |
| 5 | H10-N1-C2-C3 -52°; N1-C2-C3-C4 82°; C4-C5-C6-C7 -155°; C5-C6-C7-O8 -5°; C6-C7-O9-H20 179° | 6.53 |